## Heats of reaction, computed (isolated molecules, 298.15 K, machine-learned potential, ±3 kJ/mol)

reaction: ΔH (kJ/mol); Gibbs energy of reaction (kJ/mol)
- NCCC(=O)c1ccccc1 + ClCl (chlorine) = NCCC(=O)c1ccccc1Cl + Cl (hydrogen chloride): -104.0; -101.3
- NCCC(=O)c1ccccc1 + CO (methanol) = COC(O)(CCN)c1ccccc1: -43.1; 13.6
- NCCC(=O)c1ccccc1 + CN (methylamine) = CN=C(CCN)c1ccccc1 + O (water): 7.1; 12.8
- NCCC(=O)c1ccccc1 + ClCl (chlorine) = NCC(Cl)C(=O)c1ccccc1 + Cl (hydrogen chloride): -116.6; -113.2
- NCCC=O + C (methane) = CC=O (acetaldehyde) + CCN (ethylamine): 15.6; 5.6
- NCCC=O + CN (methylamine) = CN=CCCN + O (water): -20.2; -14.3
- NCCC=O + O (water) = NCCC(O)O: -39.3; 10.3
- NCCC=O + NO (hydroxylamine) = NCCC=NO + O (water): -50.2; -44.5